Computed enthalpies of isomers (gas phase, 298.15 K, machine-learned potential, ±0.9 kJ/mol)

C14H17N3O2:

isomer: enthalpy above the lowest of these (kJ/mol)
C#Cc1c[nH]c2c1CC[C@H](C(N)=O)C[C@]2(C)C(N)=O: 20.9
C#Cc1c[nH]c2c1CC[C@H](C(N)=O)C[C@@]2(C)C(N)=O: 0.0

C7H12N2O2:

CC(=O)N[C@H]1C[C@@H]1NC(C)=O: 4.7
CC(=O)N[C@@H]1C[C@@H]1NC(C)=O: 0.0

C7H11N3O:

CN(C)/C(=N\O)c1ccc[nH]1: 12.7
CN(C)/C(=N/O)c1ccc[nH]1: 0.0

C11H14N2:

Nc1ccc(/C=N\CC2CC2)cc1: 24.4
Nc1ccc(/C=N/CC2CC2)cc1: 0.0

C12H11NO3S:

C[S@](=O)[C@@H]1C(=O)OC[C@@H]1c1ccc(C#N)cc1: 4.0
C[S@](=O)[C@H]1C(=O)OC[C@H]1c1ccc(C#N)cc1: 3.4
C[S@](=O)[C@H]1C(=O)OC[C@@H]1c1ccc(C#N)cc1: 0.5
C[S@](=O)[C@@H]1C(=O)OC[C@H]1c1ccc(C#N)cc1: 0.0

C6H9FO2:

C=C(F)CO/C=C/OC: 1.2
C=C(F)CO/C=C\OC: 0.0